Binding of pairs of molecules, calculated (isolated molecules, best geometry found, against the relaxed molecules far apart, ±0.4 kJ/mol)

{"pair": "C=CC(C)=O with hydrogen chloride (Cl)", "interaction_energy_kj_per_mol": -29.2, "closest_contact": "O···H 1.82 Å"}
{"pair": "tetrahydrofuran (C1CCOC1) with ethylene glycol (OCCO)", "interaction_energy_kj_per_mol": -33.9, "closest_contact": "O···H 1.83 Å"}
{"pair": "uracil (O=c1cc[nH]c(=O)[nH]1) with dimethyl sulfoxide (CS(C)=O)", "interaction_energy_kj_per_mol": -60.7, "closest_contact": "H···O 1.75 Å"}
{"pair": "C[P@@H]CC#N with hydrogen sulfide (S)", "interaction_energy_kj_per_mol": -15.2, "closest_contact": "N···H 2.37 Å"}

13
C=CC(C)=O and Cl, interaction energy -29.2 kJ/mol
C -1.785 0.431 0.428
C -0.833 -0.252 -0.215
C 0.613 -0.014 -0.024
C 1.074 1.050 0.933
O 1.427 -0.684 -0.642
H -1.547 1.213 1.135
H -2.830 0.220 0.258
H -1.083 -1.033 -0.921
H 2.158 1.075 0.933
H 0.711 0.838 1.938
H 0.683 2.023 0.638
Cl 0.473 -2.880 -2.640
H 0.940 -1.986 -1.822

23
C1CCOC1 and OCCO, interaction energy -33.9 kJ/mol
C -0.245 -1.835 1.041
C -1.645 -1.343 0.639
C -1.782 -0.063 1.446
O -0.478 0.509 1.410
C 0.443 -0.575 1.596
H 0.302 -2.248 0.197
H -0.310 -2.603 1.809
H -1.688 -1.106 -0.424
H -2.428 -2.067 0.856
H -2.474 0.664 1.029
H -2.063 -0.277 2.482
H 1.355 -0.322 1.064
H 0.657 -0.676 2.661
O -0.255 1.833 -1.042
C 1.127 1.959 -1.331
C 1.559 0.837 -2.250
O 1.247 -0.425 -1.680
H -0.335 1.463 -0.151
H 1.714 1.932 -0.410
H 1.297 2.922 -1.817
H 2.636 0.859 -2.407
H 1.063 0.948 -3.218
H 0.304 -0.386 -1.497

22
O=c1cc[nH]c(=O)[nH]1 and CS(C)=O, interaction energy -60.7 kJ/mol
O -2.804 2.997 -3.023
C -1.986 2.533 -2.256
C -0.918 3.261 -1.594
C -0.085 2.604 -0.766
N -0.199 1.264 -0.516
C -1.170 0.489 -1.089
O -1.281 -0.707 -0.875
N -2.015 1.172 -1.933
H -0.820 4.315 -1.785
H 0.725 3.096 -0.248
H 0.441 0.776 0.121
H -2.737 0.621 -2.371
C -0.062 -2.431 1.531
S 1.382 -1.711 0.765
C 2.605 -2.478 1.822
O 1.392 -0.264 1.163
H -0.917 -2.018 1.004
H -0.024 -3.512 1.409
H -0.069 -2.152 2.583
H 2.389 -2.214 2.856
H 3.574 -2.085 1.528
H 2.579 -3.556 1.676